Conformers (computed, isolated molecules, atoms numbered as in the SMILES, hydrogens last, machine-learned potential, ±0.004 eV)

CC(C)(C)[C@@]1(NN)CCCC[C@H]2CCC[C@H]21:

conformer: shape | energy above the lowest (eV)
- 1: C1-C2-C5-N6 -36°; C2-C5-N6-N7 -73°; C5-N6-N7-H27 87° | 0.000
- 2: C1-C2-C5-N6 73°; C2-C5-N6-N7 78°; C5-N6-N7-H27 -97° | 0.035
- 3: C1-C2-C5-N6 -51°; C2-C5-N6-N7 85°; C5-N6-N7-H27 -142° | 0.079
- 4: C1-C2-C5-N6 72°; C2-C5-N6-N7 76°; C5-N6-N7-H27 91° | 0.091
- 5: C1-C2-C5-N6 82°; C2-C5-N6-N7 -70°; C5-N6-N7-H27 -90° | 0.132

COC(=O)CNS(=O)(=O)CC(C)=O:

- 1: C1-O2-C3-O4 5°; O2-C3-C5-N6 175°; C3-C5-N6-S7 -97°; C5-N6-S7-O8 178°; N6-S7-C10-C11 -86° | 0.000
- 2: C1-O2-C3-O4 -1°; O2-C3-C5-N6 176°; C3-C5-N6-S7 172°; C5-N6-S7-O8 28°; N6-S7-C10-C11 68° | 0.076
- 3: C1-O2-C3-O4 1°; O2-C3-C5-N6 24°; C3-C5-N6-S7 172°; C5-N6-S7-O8 178°; N6-S7-C10-C11 62° | 0.112
- 4: C1-O2-C3-O4 1°; O2-C3-C5-N6 -179°; C3-C5-N6-S7 93°; C5-N6-S7-O8 171°; N6-S7-C10-C11 -169° | 0.125

COCN(C)C(C)=O:

- 1: C1-O2-C3-N4 69°; O2-C3-N4-C5 63°; C3-N4-C6-C7 174° | 0.000
- 2: C1-O2-C3-N4 -68°; O2-C3-N4-C5 -65°; C3-N4-C6-C7 4° | 0.020
- 3: C1-O2-C3-N4 65°; O2-C3-N4-C5 -97°; C3-N4-C6-C7 6° | 0.021
- 4: C1-O2-C3-N4 -178°; O2-C3-N4-C5 79°; C3-N4-C6-C7 -12° | 0.039

COC(=O)C[C@@](O)(C#N)OC:

- 1: C1-O2-C3-O4 0°; O2-C3-C5-C6 144°; C3-C5-C6-O7 59°; C5-C6-O7-H17 -46°; C5-C6-O10-C11 -180°; hydrogen bond O7-H···O4 1.89 Å | 0.000
- 2: C1-O2-C3-O4 0°; O2-C3-C5-C6 -154°; C3-C5-C6-O7 -57°; C5-C6-O7-H17 49°; C5-C6-O10-C11 180°; hydrogen bond O7-H···O4 1.92 Å | 0.045
- 3: C1-O2-C3-O4 -1°; O2-C3-C5-C6 131°; C3-C5-C6-O7 63°; C5-C6-O7-H17 -47°; C5-C6-O10-C11 -62°; hydrogen bond O7-H···O4 1.94 Å | 0.181
- 4: C1-O2-C3-O4 0°; O2-C3-C5-C6 -144°; C3-C5-C6-O7 -59°; C5-C6-O7-H17 43°; C5-C6-O10-C11 70°; hydrogen bond O7-H···O4 1.89 Å | 0.194

NCC/C(=N/O)C1CC1:

- 1: H10-N1-C2-C3 -171°; N1-C2-C3-C4 -72°; C2-C3-C4-N5 7°; C4-N5-O6-H16 -179°; C3-C4-C7-C8 54° | 0.000
- 2: H10-N1-C2-C3 -53°; N1-C2-C3-C4 67°; C2-C3-C4-N5 -92°; C4-N5-O6-H16 179°; C3-C4-C7-C8 57° | 0.007
- 3: H10-N1-C2-C3 168°; N1-C2-C3-C4 -74°; C2-C3-C4-N5 88°; C4-N5-O6-H16 -179°; C3-C4-C7-C8 16° | 0.030
- 4: H10-N1-C2-C3 -59°; N1-C2-C3-C4 -179°; C2-C3-C4-N5 -89°; C4-N5-O6-H16 -179°; C3-C4-C7-C8 54° | 0.041
- 5: H10-N1-C2-C3 -54°; N1-C2-C3-C4 58°; C2-C3-C4-N5 -106°; C4-N5-O6-H16 177°; C3-C4-C7-C8 2° | 0.046

NCC/C(=N\O)C1CC1:

- 1: H10-N1-C2-C3 -61°; N1-C2-C3-C4 61°; C2-C3-C4-N5 -101°; C4-N5-O6-H16 -176°; C3-C4-C7-C8 -175° | 0.000
- 2: H10-N1-C2-C3 -48°; N1-C2-C3-C4 -51°; C2-C3-C4-N5 103°; C4-N5-O6-H16 178°; C3-C4-C7-C8 93° | 0.017
- 3: H10-N1-C2-C3 66°; N1-C2-C3-C4 180°; C2-C3-C4-N5 84°; C4-N5-O6-H16 178°; C3-C4-C7-C8 170° | 0.023
- 4: H10-N1-C2-C3 67°; N1-C2-C3-C4 178°; C2-C3-C4-N5 84°; C4-N5-O6-H16 179°; C3-C4-C7-C8 -111° | 0.029
- 5: H10-N1-C2-C3 58°; N1-C2-C3-C4 63°; C2-C3-C4-N5 80°; C4-N5-O6-H16 177°; C3-C4-C7-C8 116° | 0.031